## Proton affinities (calculated, isolated molecules, 298.15 K, ±0.02 eV)

### COCC1=CC(Br)C1

ion formed: atom; proton affinity (eV)
C[OH+]CC1=CC(Br)C1: O; 8.319

### COCC1=CCC1

C[OH+]CC1=CCC1: O; 8.533

### COCC1C=CC1

C[OH+]CC1C=CC1: O; 8.651

### CP(C)C1=CC(C=O)C1

C[PH+](C)C1=CC(C=O)C1: P; 9.757
CP(C)C1=CC(C=[OH+])C1: O; 8.646